# Bond strengths (computed, gas phase, 298.15 K, some bonds left out, machine-learned potential, ±0.5 kcal/mol)

## CC(CO)c1cc([N+](=O)[O-])c2ncccc2c1

bond: radicals formed, bond dissociation enthalpy (kcal/mol)
- C-H: CC(CO)c1[c]c([N+](=O)[O-])c2ncccc2c1 + hydrogen atom ([H]), 114.1
- C-H: CC(CO)c1cc([N+](=O)[O-])c2nc[c]cc2c1 + hydrogen atom ([H]), 113.8
- C-H: CC(CO)c1[c]c2cccnc2c([N+](=O)[O-])c1 + hydrogen atom ([H]), 113.3
- C-H: CC(CO)c1cc([N+](=O)[O-])c2ncc[c]c2c1 + hydrogen atom ([H]), 113.0
- C-H: CC(CO)c1cc([N+](=O)[O-])c2n[c]ccc2c1 + hydrogen atom ([H]), 107.2
- O-H: CC(C[O])c1cc([N+](=O)[O-])c2ncccc2c1 + hydrogen atom ([H]), 105.9
- C-C: C[CH]CO + O=[N+]([O-])c1c[c]cc2cccnc12, 104.0
- C-H: [CH2]C(CO)c1cc([N+](=O)[O-])c2ncccc2c1 + hydrogen atom ([H]), 101.5
- C-H: CC([CH]O)c1cc([N+](=O)[O-])c2ncccc2c1 + hydrogen atom ([H]), 95.2
- C-O: [CH2]C(C)c1cc([N+](=O)[O-])c2ncccc2c1 + hydroxyl radical ([OH]), 94.9
- C-H: C[C](CO)c1cc([N+](=O)[O-])c2ncccc2c1 + hydrogen atom ([H]), 88.0
- C-C: methyl radical ([CH3]) + O=[N+]([O-])c1cc([CH]CO)cc2cccnc12, 78.3
- C-C: C[CH]c1cc([N+](=O)[O-])c2ncccc2c1 + [CH2]O, 73.4

## CC(C)COO

- C-H: [CH2]C(C)COO + hydrogen atom ([H]), 101.8
- C-H: C[C](C)COO + hydrogen atom ([H]), 97.3
- C-C: methyl radical ([CH3]) + C[CH]COO, 89.2
- O-H: CC(C)CO[O] + hydrogen atom ([H]), 85.0
- C-O: [CH2]C(C)C + [O]O, 70.6
- O-O: CC(C)C[O] + hydroxyl radical ([OH]), 43.8

## CSCCCCO

- O-H: CSCCCC[O] + hydrogen atom ([H]), 105.0
- C-H: CSCC[CH]CO + hydrogen atom ([H]), 98.2
- C-H: CSC[CH]CCO + hydrogen atom ([H]), 96.9
- C-O: [CH2]CCCSC + hydroxyl radical ([OH]), 94.3
- C-H: [CH2]SCCCCO + hydrogen atom ([H]), 93.4
- C-H: CSCCC[CH]O + hydrogen atom ([H]), 93.2
- C-H: CS[CH]CCCO + hydrogen atom ([H]), 91.8
- C-C: [CH2]CSC + [CH2]CO, 88.4
- C-C: [CH2]CCSC + [CH2]O, 86.4
- C-C: [CH2]SC + [CH2]CCO, 81.7
- C-S: methyl radical ([CH3]) + OCCCC[S], 73.2
- C-S: C[S] + [CH2]CCCO, 73.0

## COC1NC(=O)C1CC(C)=O

- N-H: COC1[N]C(=O)C1CC(C)=O + hydrogen atom ([H]), 109.8
- C-H: COC1NC(=O)[C]1CC(C)=O + hydrogen atom ([H]), 99.1
- C-H: [CH2]OC1NC(=O)C1CC(C)=O + hydrogen atom ([H]), 97.5
- C-H: CO[C]1NC(=O)C1CC(C)=O + hydrogen atom ([H]), 97.2
- C-H: [CH2]C(=O)CC1C(=O)NC1OC + hydrogen atom ([H]), 96.7
- C-H: COC1NC(=O)C1[CH]C(C)=O + hydrogen atom ([H]), 92.8
- C-O: methoxy radical (C[O]) + CC(=O)CC1[CH]NC1=O, 90.1
- C-C: COC1[CH]C(=O)N1 + [CH2]C(C)=O, 86.8
- C-C: COC1NC(=O)C1C[C]=O + methyl radical ([CH3]), 85.7
- C-C: [CH2]C1C(=O)NC1OC + acetyl radical (C[C]=O), 84.7
- C-O: methyl radical ([CH3]) + CC(=O)CC1C(=O)NC1[O], 83.4

## COc1ccc(N(C)C)o1

- C-H: COc1[c]cc(N(C)C)o1 + hydrogen atom ([H]), 117.6
- C-H: COc1c[c]c(N(C)C)o1 + hydrogen atom ([H]), 116.0
- C-O: methoxy radical (C[O]) + CN(C)c1cc[c]o1, 108.2
- C-N: COc1cc[c]o1 + C[N]C, 104.1
- C-H: [CH2]Oc1ccc(N(C)C)o1 + hydrogen atom ([H]), 98.6
- C-H: [CH2]N(C)c1ccc(OC)o1 + hydrogen atom ([H]), 92.3
- C-N: C[N]c1ccc(OC)o1 + methyl radical ([CH3]), 57.8
- C-O: methyl radical ([CH3]) + CN(C)c1ccc([O])o1, 36.3

## CN(C)C1CCC(C(N)=O)CC1

- N-H: CN(C)C1CCC(C([NH])=O)CC1 + hydrogen atom ([H]), 111.8
- C-H: CN(C)C1C[CH]C(C(N)=O)CC1 + hydrogen atom ([H]), 99.6
- C-H: CN(C)C1[CH]CC(C(N)=O)CC1 + hydrogen atom ([H]), 98.5
- C-N: CN(C)C1CCC([C]=O)CC1 + amino radical ([NH2]), 98.1
- C-H: CN(C)C1CC[C](C(N)=O)CC1 + hydrogen atom ([H]), 92.5
- C-H: CN(C)[C]1CCC(C(N)=O)CC1 + hydrogen atom ([H]), 92.0
- C-H: [CH2]N(C)C1CCC(C(N)=O)CC1 + hydrogen atom ([H]), 91.0
- C-C: CN(C)C1CC[CH]CC1 + N[C]=O, 86.4
- C-N: C[N]C + NC(=O)C1CC[CH]CC1, 77.6
- C-N: methyl radical ([CH3]) + C[N]C1CCC(C(N)=O)CC1, 76.5

## CC(=O)NCC(=O)C(=O)Cc1ccc(C#N)cc1

- C-C: CC(=O)NCC(=O)C(=O)Cc1cc[c]cc1 + [C]#N, 134.5
- C-H: CC(=O)NCC(=O)C(=O)Cc1[c]cc(C#N)cc1 + hydrogen atom ([H]), 114.4
- C-H: CC(=O)NCC(=O)C(=O)Cc1c[c]c(C#N)cc1 + hydrogen atom ([H]), 114.3
- N-H: CC(=O)[N]CC(=O)C(=O)Cc1ccc(C#N)cc1 + hydrogen atom ([H]), 109.6
- C-H: [CH2]C(=O)NCC(=O)C(=O)Cc1ccc(C#N)cc1 + hydrogen atom ([H]), 99.2
- C-N: acetyl radical (C[C]=O) + N#Cc1ccc(CC(=O)C(=O)C[NH])cc1, 98.4
- C-C: [CH2]C(=O)C(=O)CNC(C)=O + N#Cc1cc[c]cc1, 97.0
- C-C: methyl radical ([CH3]) + N#Cc1ccc(CC(=O)C(=O)CN[C]=O)cc1, 90.9
- C-N: CC([NH])=O + [CH2]C(=O)C(=O)Cc1ccc(C#N)cc1, 89.5
- C-H: CC(=O)NCC(=O)C(=O)[CH]c1ccc(C#N)cc1 + hydrogen atom ([H]), 84.4
- C-C: [CH2]NC(C)=O + N#Cc1ccc(CC(=O)[C]=O)cc1, 79.3
- C-H: CC(=O)N[CH]C(=O)C(=O)Cc1ccc(C#N)cc1 + hydrogen atom ([H]), 78.4
- C-C: CC(=O)NC[C]=O + N#Cc1ccc(C[C]=O)cc1, 76.9
- C-C: CC(=O)NCC(=O)[C]=O + [CH2]c1ccc(C#N)cc1, 72.9

## C#Cc1cc(OC(F)(F)F)nc(C(C)C)c1

- C-C: [C]#C + CC(C)c1c[c]cc(OC(F)(F)F)n1, 138.9
- C-H: [C]#Cc1cc(OC(F)(F)F)nc(C(C)C)c1 + hydrogen atom ([H]), 134.0
- C-F: C#Cc1cc(O[C](F)F)nc(C(C)C)c1 + fluorine atom ([F]), 126.7
- C-H: C#Cc1[c]c(OC(F)(F)F)nc(C(C)C)c1 + hydrogen atom ([H]), 116.8
- C-H: C#Cc1[c]c(C(C)C)nc(OC(F)(F)F)c1 + hydrogen atom ([H]), 115.6
- C-O: C#Cc1c[c]nc(C(C)C)c1 + [O]C(F)(F)F, 109.9
- C-H: C#Cc1cc(OC(F)(F)F)nc(C([CH2])C)c1 + hydrogen atom ([H]), 102.7
- C-C: C#Cc1c[c]nc(OC(F)(F)F)c1 + isopropyl radical (C[CH]C), 101.0
- C-O: C#Cc1cc([O])nc(C(C)C)c1 + F[C](F)F, 87.3
- C-H: C#Cc1cc(OC(F)(F)F)nc([C](C)C)c1 + hydrogen atom ([H]), 86.4
- C-C: C#Cc1cc([CH]C)nc(OC(F)(F)F)c1 + methyl radical ([CH3]), 76.9